# Computed conformers (isolated molecules, atoms numbered as in the SMILES, hydrogens last, machine-learned potential, ±0.1 kcal/mol)

## CCC(=O)OCCN

conformer: shape | relative energy (kcal/mol)
1: C1-C2-C3-O4 0°; C2-C3-O5-C6 -180°; C3-O5-C6-C7 -179°; O5-C6-C7-N8 -65°; C6-C7-N8-H18 64° | 0.00
2: C1-C2-C3-O4 3°; C2-C3-O5-C6 -180°; C3-O5-C6-C7 -86°; O5-C6-C7-N8 -63°; C6-C7-N8-H18 61° | 0.36
3: C1-C2-C3-O4 5°; C2-C3-O5-C6 -179°; C3-O5-C6-C7 -102°; O5-C6-C7-N8 62°; C6-C7-N8-H18 50° | 0.50
4: C1-C2-C3-O4 -102°; C2-C3-O5-C6 -177°; C3-O5-C6-C7 180°; O5-C6-C7-N8 -65°; C6-C7-N8-H18 -178° | 0.84
5: C1-C2-C3-O4 0°; C2-C3-O5-C6 180°; C3-O5-C6-C7 -84°; O5-C6-C7-N8 -177°; C6-C7-N8-H18 58° | 0.85

## CCC(=O)OCNC(C)=O

1: C1-C2-C3-O4 -3°; C2-C3-O5-C6 -180°; C3-O5-C6-N7 -68°; O5-C6-N7-C8 -94°; C6-N7-C8-C9 177° | 0.00
2: C1-C2-C3-O4 -92°; C2-C3-O5-C6 -177°; C3-O5-C6-N7 68°; O5-C6-N7-C8 92°; C6-N7-C8-C9 -175° | 0.66
3: C1-C2-C3-O4 -104°; C2-C3-O5-C6 -177°; C3-O5-C6-N7 -68°; O5-C6-N7-C8 -89°; C6-N7-C8-C9 171° | 0.78
4: C1-C2-C3-O4 -7°; C2-C3-O5-C6 178°; C3-O5-C6-N7 -72°; O5-C6-N7-C8 -76°; C6-N7-C8-C9 -14° | 1.92
5: C1-C2-C3-O4 0°; C2-C3-O5-C6 -178°; C3-O5-C6-N7 179°; O5-C6-N7-C8 -86°; C6-N7-C8-C9 174° | 2.79

## CCC(=O)OCO

1: C1-C2-C3-O4 -1°; C2-C3-O5-C6 -179°; C3-O5-C6-O7 -68°; O5-C6-O7-H15 73°; hydrogen bond O7-H···O4 2.20 Å | 0.00
2: C1-C2-C3-O4 -97°; C2-C3-O5-C6 -179°; C3-O5-C6-O7 68°; O5-C6-O7-H15 -73°; hydrogen bond O7-H···O4 2.20 Å | 0.77
3: C1-C2-C3-O4 -103°; C2-C3-O5-C6 -176°; C3-O5-C6-O7 -68°; O5-C6-O7-H15 73°; hydrogen bond O7-H···O4 2.19 Å | 0.84
4: C1-C2-C3-O4 -1°; C2-C3-O5-C6 180°; C3-O5-C6-O7 -178°; O5-C6-O7-H15 -69° | 3.76
5: C1-C2-C3-O4 100°; C2-C3-O5-C6 177°; C3-O5-C6-O7 179°; O5-C6-O7-H15 68° | 4.64

## CCC(=O)OCOC

1: C1-C2-C3-O4 2°; C2-C3-O5-C6 -179°; C3-O5-C6-O7 101°; O5-C6-O7-C8 -75° | 0.00
2: C1-C2-C3-O4 1°; C2-C3-O5-C6 -179°; C3-O5-C6-O7 180°; O5-C6-O7-C8 71° | 0.59
3: C1-C2-C3-O4 -100°; C2-C3-O5-C6 -178°; C3-O5-C6-O7 180°; O5-C6-O7-C8 71° | 1.40
4: C1-C2-C3-O4 -103°; C2-C3-O5-C6 -177°; C3-O5-C6-O7 -180°; O5-C6-O7-C8 -71° | 1.40
5: C1-C2-C3-O4 -124°; C2-C3-O5-C6 -180°; C3-O5-C6-O7 176°; O5-C6-O7-C8 70° | 1.45